Dissociation curves (computed, isolated molecules, molecules kept rigid in the shapes that they have in contact, zero with the same shapes far apart, ±0.4 kJ/mol)

O/C=C/[SiH3] and C1CCOC1, H···O

distance (Å)	energy (kJ/mol)
1.36	-11.3
1.56	-37.0
1.76	-42.3
1.96	-39.5
2.16	-34.1
2.46	-25.7
2.76	-18.9
3.26	-11.5
3.76	-7.2
4.76	-3.3
5.76	-1.7
7.76	-0.7

C#C/C=C/Cl and COC, H···O

distance (Å)	energy (kJ/mol)
1.81	-5.3
2.01	-14.0
2.21	-16.0
2.41	-15.0
2.61	-12.9
2.91	-9.6
3.21	-7.0
3.71	-4.0
4.21	-2.4
5.21	-0.9
6.21	-0.4
8.21	-0.1

C#[N+][O-] and CO, H···O

distance (Å)	energy (kJ/mol)
1.56	-9.5
1.76	-22.8
1.96	-25.7
2.16	-24.1
2.36	-21.1
2.66	-16.4
2.96	-12.5
3.46	-8.2
3.96	-5.6
4.96	-3.0
5.96	-1.7
7.96	-0.8

[SH-] and C1CO1, S···C

distance (Å)	energy (kJ/mol)
3.07	-25.9
3.27	-33.6
3.47	-35.4
3.67	-34.4
3.87	-32.0
4.17	-27.7
4.47	-23.6
4.97	-18.2
5.47	-14.3
6.47	-9.5
7.47	-6.7
9.47	-4.0